Proton affinities, calculated (isolated molecules, 298.15 K, from a machine-learned potential, ±1.9 kJ/mol):

C=CCC(C)N[N+](=O)[O-]

ion formed: atom | proton affinity (kJ/mol)
- C=CCC(C)[NH2+][N+](=O)[O-]: N | 814

C=CCC(C)OC

- C=CCC(C)[OH+]C: O | 852